**Enthalpies of homolysis (calculated, isolated molecules, 298.15 K, machine-learned potential, ±0.6 kcal/mol)**

CCC1CC(OC)CCC1Cl:

bond: radicals formed | enthalpy of homolysis (kcal/mol)
C-O: CCC1CC([O])CCC1Cl + [CH3] | 83.9
C-Cl: CCC1[CH]CCC(OC)C1 + [Cl] | 86.9
C-O: CCC1C[CH]CCC1Cl + C[O] | 86.9
C-C: [CH2]C + COC1C[CH]C(Cl)CC1 | 87.5
C-C: [CH3] + [CH2]C1CC(OC)CCC1Cl | 90.1
C-H: [CH2]OC1CCC(Cl)C(CC)C1 + [H] | 95.2
C-H: CC[C]1CC(OC)CCC1Cl + [H] | 95.8
C-H: CCC1C[C](OC)CCC1Cl + [H] | 96.3
C-H: CCC1CC(OC)CC[C]1Cl + [H] | 97.3
C-H: CCC1CC(OC)C[CH]C1Cl + [H] | 98.6
C-H: C[CH]C1CC(OC)CCC1Cl + [H] | 98.9
C-H: CCC1[CH]C(OC)CCC1Cl + [H] | 99.9
C-H: CCC1CC(OC)[CH]CC1Cl + [H] | 100.1
C-H: [CH2]CC1CC(OC)CCC1Cl + [H] | 101.2

CN(C)c1ccc(C#N)cc1:

C-N: [CH3] + C[N]c1ccc(C#N)cc1 | 71.7
C-H: [CH2]N(C)c1ccc(C#N)cc1 + [H] | 90.5
C-N: C[N]C + N#Cc1cc[c]cc1 | 96.9
C-H: CN(C)c1[c]cc(C#N)cc1 + [H] | 111.9
C-H: CN(C)c1c[c]c(C#N)cc1 + [H] | 113.9
C-C: CN(C)c1cc[c]cc1 + [C]#N | 137.0

CC(=O)NCOc1ccccc1P(C)C:

C-O: [CH2]NC(C)=O + CP(C)c1ccccc1[O] | 60.6
C-P: C[P]c1ccccc1OCNC(C)=O + [CH3] | 72.4
C-P: CC(=O)NCOc1[c]cccc1 + C[P]C | 86.7
C-C: [CH3] + CP(C)c1ccccc1OCN[C]=O | 89.6
C-H: CC(=O)N[CH]Oc1ccccc1P(C)C + [H] | 94.9
C-N: CC([NH])=O + [CH2]Oc1ccccc1P(C)C | 95.9
C-N: C[C]=O + CP(C)c1ccccc1OC[NH] | 96.0
C-H: [CH2]C(=O)NCOc1ccccc1P(C)C + [H] | 97.5
C-H: [CH2]P(C)c1ccccc1OCNC(C)=O + [H] | 98.3
C-O: CC(=O)NC[O] + CP(C)c1[c]cccc1 | 100.5
N-H: CC(=O)[N]COc1ccccc1P(C)C + [H] | 108.6
C-H: CC(=O)NCOc1ccc[c]c1P(C)C + [H] | 111.1
C-H: CC(=O)NCOc1[c]cccc1P(C)C + [H] | 111.9
C-H: CC(=O)NCOc1c[c]ccc1P(C)C + [H] | 112.8
C-H: CC(=O)NCOc1cc[c]cc1P(C)C + [H] | 113.2

CC(=O)Nc1cc2cccc(Br)c2[nH]1:

C-N: C[C]=O + [NH]c1cc2cccc(Br)c2[nH]1 | 76.1
C-Br: CC(=O)Nc1cc2ccc[c]c2[nH]1 + [Br] | 84.1
N-H: CC(=O)[N]c1cc2cccc(Br)c2[nH]1 + [H] | 85.2
N-H: CC(=O)NC1=Cc2cccc(Br)c2[N]1 + [H] | 89.7
C-C: [CH3] + O=[C]Nc1cc2cccc(Br)c2[nH]1 | 90.7
C-H: [CH2]C(=O)Nc1cc2cccc(Br)c2[nH]1 + [H] | 97.7
C-H: CC(=O)Nc1cc2c[c]cc(Br)c2[nH]1 + [H] | 113.0
C-H: CC(=O)Nc1cc2[c]ccc(Br)c2[nH]1 + [H] | 113.5
C-H: CC(=O)Nc1cc2cc[c]c(Br)c2[nH]1 + [H] | 114.4
C-N: CC([NH])=O + Brc1cccc2c[c][nH]c12 | 119.2
C-H: CC(=O)Nc1[c]c2cccc(Br)c2[nH]1 + [H] | 120.5